Computed conformers of C#Cc1nc2c([nH]1)OCN2[C@H](C(=O)c1cccnc1)[N+](=O)[O-] (gas phase, atoms numbered as in the SMILES, hydrogens last, machine-learned potential, ±0.004 eV):

| conformer | shape | ΔE (eV) |
| --- | --- | --- |
| 1 | C9-N10-C11-C12 62°; N10-C11-C12-O13 -96°; C11-C12-C14-C15 174°; N10-C11-N20-O21 15° | 0.000 |
| 2 | C9-N10-C11-C12 63°; N10-C11-C12-O13 -98°; C11-C12-C14-C15 -7°; N10-C11-N20-O21 -166° | 0.005 |
| 3 | C9-N10-C11-C12 66°; N10-C11-C12-O13 -43°; C11-C12-C14-C15 -168°; N10-C11-N20-O21 -178° | 0.035 |
| 4 | C9-N10-C11-C12 64°; N10-C11-C12-O13 -34°; C11-C12-C14-C15 2°; N10-C11-N20-O21 -167° | 0.038 |
| 5 | C9-N10-C11-C12 174°; N10-C11-C12-O13 -123°; C11-C12-C14-C15 -166°; N10-C11-N20-O21 -151° | 0.083 |